Bond dissociation enthalpies (computed, gas phase, 298.15 K, some bonds left out, from a machine-learned potential, ±0.019 eV)

O=CNCC(=O)O

bond: radicals formed; bond dissociation enthalpy (eV)
C-N: [CH]=O (formyl radical) + [NH]CC(=O)O; 4.235
C-N: [NH]C=O + [CH2]C(=O)O; 4.041
C-C: [CH2]NC=O + O=[C]O; 3.731
C-O: O=[C]CNC=O + [OH] (hydroxyl radical); 4.818
C-H: O=[C]NCC(=O)O + [H] (hydrogen atom); 4.121
N-H: O=C[N]CC(=O)O + [H] (hydrogen atom); 4.826
C-H: O=CN[CH]C(=O)O + [H] (hydrogen atom); 3.657
O-H: [O]C(=O)CNC=O + [H] (hydrogen atom); 4.861

C#CC(N)C(=O)O

C-C: [C]#C + N[CH]C(=O)O; 4.367
C-N: C#C[CH]C(=O)O + [NH2] (amino radical); 3.037
C-C: C#C[CH]N + O=[C]O; 3.091
C-O: C#CC(N)[C]=O + [OH] (hydroxyl radical); 4.713
C-H: [C]#CC(N)C(=O)O + [H] (hydrogen atom); 5.776
C-H: C#C[C](N)C(=O)O + [H] (hydrogen atom); 3.079
N-H: C#CC([NH])C(=O)O + [H] (hydrogen atom); 4.466

C#CC(N[N+](=O)[O-])C(=O)O

C-C: [C]#C + O=C(O)[CH]N[N+](=O)[O-]; 4.586
C-N: C#C[CH]C(=O)O + [NH][N+](=O)[O-]; 3.125
C-C: C#C[CH]N[N+](=O)[O-] + O=[C]O; 3.154
C-O: C#CC([C]=O)N[N+](=O)[O-] + [OH] (hydroxyl radical); 4.779
C-H: [C]#CC(N[N+](=O)[O-])C(=O)O + [H] (hydrogen atom); 5.829
C-H: C#C[C](N[N+](=O)[O-])C(=O)O + [H] (hydrogen atom); 3.551
N-H: C#CC([N][N+](=O)[O-])C(=O)O + [H] (hydrogen atom); 4.596
O-H: C#CC(N[N+](=O)[O-])C([O])=O + [H] (hydrogen atom); 4.890
N-N: C#CC([NH])C(=O)O + O=[N+][O-]; 2.188